Calculated deprotonation enthalpies of C#CC(O)CC(=O)CCC=C (isolated molecules, 298.15 K, ±0.02 eV):

ion formed	atom	deprotonation enthalpy (eV)
C#CC(O)CC(=O)[CH-]CC=C	C	15.140
C#CC(O)[CH-]C(=O)CCC=C	C	15.175
C#CC([O-])CC(=O)CCC=C	O	15.508
[C-]#CC(O)CC(=O)CCC=C	C	15.929